Calculated enthalpies of isomers (gas phase, 298.15 K)

**C9H17NO2Si (±2 kJ/mol)**

isomer: enthalpy above the lowest of these (kJ/mol)
- CC[C@H]1C(=O)NC(=O)[C@@H]1[Si](C)(C)C: 0.0
- CC(=O)C[C@H]1NC(=O)[C@@H]1[Si](C)(C)C: 128.7
- CC(=O)C[C@](O)(C#N)C[Si](C)(C)C: 143.9
- C[Si](C)(C)[C@H]1C=CCC[C@@H]1[N+](=O)[O-]: 395.8

**C6H10N2O4 (±0.9 kJ/mol)**

- NC(=O)[C@H]1CCC[C@@H]1O[N+](=O)[O-]: 0.0
- NC(=O)[C@H]1CCC[C@H]1O[N+](=O)[O-]: 10.0

**C2H5BClNO4 (±1.7 kJ/mol)**

- O=C(O)N(CCl)B(O)O: 0.0
- O=C(O)[C@H](Cl)NB(O)O: 40.8

**C7H13NO2 (±1.9 kJ/mol)**

- CC(C)C(=O)CCC(N)=O: 0.0
- CC(=O)[C@H]1CCN(CO)C1: 122.2
- CC(C)CC(=N)OCC=O: 125.6
- COC(=O)[C@H]1C[C@@]1(C)CN: 130.2
- C=CCC/C(CCO)=N\O: 290.4

**C13H20N4O (±1.2 kJ/mol)**

- COCC[C@](C)(C/C=N/C1CC1)c1nccnn1: 0.0
- COCC[C@](C)(C/C=N\C1CC1)c1nccnn1: 14.3

**C12H15F (±2 kJ/mol)**

- F[C@@H]1CC[C@H](c2ccccc2)CC1: 0.0
- F[C@H]1CCC[C@H](c2ccccc2)C1: 0.5
- (4-fluorophenyl)cyclohexane (Fc1ccc(C2CCCCC2)cc1): 11.0
- F[C@H]1CC[C@H](Cc2ccccc2)C1: 21.9
- CC(C)[C@H]1C[C@@H]1c1ccc(F)cc1: 105.0

**C6H12O3 (±1.7 kJ/mol)**

- C[C@H](CCO)CC(=O)O: 0.0
- COC[C@H](C)CC(=O)O: 37.6
- CC(=O)OOCC(C)C: 266.6

**C10H19NO2S (±1 kJ/mol)**

- CS(=O)(=O)[C@]12CCCCN[C@H]1CCC2: 0.0
- CS(=O)(=O)[C@]12CCCCN[C@@H]1CCC2: 14.3